Computed conformers of N#Cc1ccc([C@@H]2CCC=C[C@@H]2O)cc1 (isolated molecules, atoms numbered as in the SMILES, hydrogens last, ±0.004 eV):

| conformer | shape | relative energy (eV) |
| --- | --- | --- |
| 1 | C5-C6-C7-C8 -147°; C11-C12-O13-H26 168° | 0.000 |
| 2 | C5-C6-C7-C8 50°; C11-C12-O13-H26 -29° | 0.029 |
| 3 | C5-C6-C7-C8 79°; C11-C12-O13-H26 -69° | 0.067 |
| 4 | C5-C6-C7-C8 108°; C11-C12-O13-H26 -33° | 0.070 |
| 5 | C5-C6-C7-C8 97°; C11-C12-O13-H26 178° | 0.099 |